Hydrogenation of the C=C bond with [H][H] by substituent (computed, gas phase, 298.15 K, ±0.8 kcal/mol)

substituent,molecule,product,reaction enthalpy (kcal/mol)
phenoxy,C=CS(=O)(=O)CCOc1ccccc1,CCS(=O)(=O)CCOc1ccccc1,-34.4
chloro,C=CS(=O)(=O)CCCl,CCS(=O)(=O)CCCl,-34.4
4-nitrophenyl,C=CS(=O)(=O)CCc1ccc([N+](=O)[O-])cc1,CCS(=O)(=O)CCc1ccc([N+](=O)[O-])cc1,-34.1
4-methoxyphenyl,C=CS(=O)(=O)CCc1ccc(OC)cc1,CCS(=O)(=O)CCc1ccc(OC)cc1,-34.1
4-aminophenyl,C=CS(=O)(=O)CCc1ccc(N)cc1,CCS(=O)(=O)CCc1ccc(N)cc1,-34.1
4-cyanophenyl,C=CS(=O)(=O)CCc1ccc(C#N)cc1,CCS(=O)(=O)CCc1ccc(C#N)cc1,-34.1
methylsulfonyl,C=CS(=O)(=O)CCS(C)(=O)=O,CCS(=O)(=O)CCS(C)(=O)=O,-34.0
acetamido,C=CS(=O)(=O)CCNC(C)=O,CCS(=O)(=O)CCNC(C)=O,-34.0
carboxy,C=CS(=O)(=O)CCC(=O)O,CCS(=O)(=O)CCC(=O)O,-34.0
formyl,C=CS(=O)(=O)CCC=O,CCS(=O)(=O)CCC=O,-34.0
acetoxy,C=CS(=O)(=O)CCOC(C)=O,CCS(=O)(=O)CCOC(C)=O,-34.0
aminomethyl,C=CS(=O)(=O)CCCN,CCS(=O)(=O)CCCN,-34.0
dihydroxyboryl,C=CS(=O)(=O)CCB(O)O,CCS(=O)(=O)CCB(O)O,-33.9
bromo,C=CS(=O)(=O)CCBr,CCS(=O)(=O)CCBr,-33.8
difluoromethyl,C=CS(=O)(=O)CCC(F)F,CCS(=O)(=O)CCC(F)F,-33.8
2-oxopropyl,C=CS(=O)(=O)CCCC(C)=O,CCS(=O)(=O)CCCC(C)=O,-33.8
silyl,C=CS(=O)(=O)CC[SiH3],CCS(=O)(=O)CC[SiH3],-33.7
trimethylsilyl,C=CS(=O)(=O)CC[Si](C)(C)C,CCS(=O)(=O)CC[Si](C)(C)C,-33.7
ethyl,C=CS(=O)(=O)CCCC,CCCCS(=O)(=O)CC,-33.6
2-hydroxyethyl,C=CS(=O)(=O)CCCCO,CCS(=O)(=O)CCCCO,-33.3